Computed bonds broken and formed (gas phase, 298.15 K, bond dissociation enthalpies in kJ/mol, from a machine-learned potential, ±2 kJ/mol)

O=[N+]([O-])c1cc(CO)ccc1CO + F -> OCF + O=[N+]([O-])c1ccccc1CO
Broken: C-C in O=[N+]([O-])c1cc(CO)ccc1CO 418.4, F-H in F 570.3
Formed: C-F in OCF 487.8, C-H in O=[N+]([O-])c1ccccc1CO 476.0
ΔH = 988.7 - 963.8 = 24.9 kJ/mol

CC(C)(C)C1C=C1c1ccc(C(F)(F)F)cc1 + Cl -> CC(C)(C)C1C=C1c1ccc(C(F)(F)F)c(Cl)c1 + [H][H]
Broken: C-H in CC(C)(C)C1C=C1c1ccc(C(F)(F)F)cc1 476.9, Cl-H in Cl 431.1
Formed: C-Cl in CC(C)(C)C1C=C1c1ccc(C(F)(F)F)c(Cl)c1 396.5, H-H in [H][H] 435.4
ΔH = 908.0 - 831.9 = 76.1 kJ/mol

C=CN(C)CF + ClCl -> C=CN(C)C(F)Cl + Cl
Broken: C-H in C=CN(C)CF 408.2, Cl-Cl in ClCl 242.0
Formed: C-Cl in C=CN(C)C(F)Cl 341.6, H-Cl in Cl 431.1
ΔH = 650.2 - 772.7 = -122.5 kJ/mol